**Geometry, computed (gas phase, Å, at the energy minimum)**

42
C15H25NO
H 0.425 1.482 -0.507
C -0.020 0.582 -0.087
H -2.278 -0.639 -1.931
H 1.434 0.862 3.785
H -2.067 -0.127 0.166
H -1.201 -0.226 2.553
H -0.403 1.212 3.196
N 1.652 1.173 1.708
H 0.942 -2.600 0.152
C 0.443 -0.685 -0.817
H 1.516 -0.555 -0.991
H -0.705 -2.022 0.468
C -1.618 -1.466 -2.179
H 3.529 1.777 1.067
H 3.159 0.097 0.652
H 0.346 -2.465 -3.761
H 1.732 -1.990 -2.774
H 2.965 1.568 3.274
H 0.535 -3.124 -2.138
H 2.409 1.438 -0.243
C 0.502 0.363 1.369
H -1.897 -1.820 -3.173
C 0.667 -2.228 -2.746
C -1.525 0.815 0.071
C 0.028 0.141 -3.131
H 2.657 -0.163 3.025
C -4.097 1.751 2.359
C 2.203 0.834 3.018
H -0.295 -0.119 -4.140
C -2.973 1.675 1.930
C -0.690 0.699 2.284
C -1.617 1.548 1.410
C 0.334 -1.710 0.305
H 1.075 0.448 -3.182
H -1.806 -2.279 -1.477
C -0.145 -1.053 -2.192
H -5.086 1.825 2.738
C 2.738 1.106 0.738
H -0.561 0.996 -2.799
H -1.181 2.545 1.302
O 0.836 -1.039 1.452
H -1.962 1.374 -0.755
SMILES: C#C[C@@H]1C[C@@H]2[C@H](C(C)(C)C)CO[C@]2(N(C)C)C1